**Conformers, computed (isolated molecules, atoms numbered as in the SMILES, hydrogens last, from a machine-learned potential, ±0.4 kJ/mol)**

O=[N+]([O-])COCOCO

conformer: shape | ΔE (kJ/mol)
1: O1-N2-C4-O5 168°; N2-C4-O5-C6 -90°; C4-O5-C6-O7 59°; O5-C6-O7-C8 91°; C6-O7-C8-O9 -42°; hydrogen bond O9-H···O3 2.00 Å | 0.00
2: O1-N2-C4-O5 -18°; N2-C4-O5-C6 -90°; C4-O5-C6-O7 61°; O5-C6-O7-C8 79°; C6-O7-C8-O9 72° | 2.24
3: O1-N2-C4-O5 173°; N2-C4-O5-C6 83°; C4-O5-C6-O7 68°; O5-C6-O7-C8 74°; C6-O7-C8-O9 69° | 2.64
4: O1-N2-C4-O5 178°; N2-C4-O5-C6 83°; C4-O5-C6-O7 -163°; O5-C6-O7-C8 66°; C6-O7-C8-O9 57°; hydrogen bond O9-H···O3 2.05 Å | 7.28
5: O1-N2-C4-O5 -163°; N2-C4-O5-C6 90°; C4-O5-C6-O7 -65°; O5-C6-O7-C8 -75°; C6-O7-C8-O9 -67° | 11.54

O=[N+]([O-])COCOCOc1ccccc1

1: O1-N2-C4-O5 164°; N2-C4-O5-C6 -89°; C4-O5-C6-O7 63°; O5-C6-O7-C8 79°; C6-O7-C8-O9 72° | 0.00
2: O1-N2-C4-O5 -8°; N2-C4-O5-C6 82°; C4-O5-C6-O7 67°; O5-C6-O7-C8 73°; C6-O7-C8-O9 66° | 1.01
3: O1-N2-C4-O5 166°; N2-C4-O5-C6 80°; C4-O5-C6-O7 108°; O5-C6-O7-C8 -95°; C6-O7-C8-O9 61° | 5.64
4: O1-N2-C4-O5 168°; N2-C4-O5-C6 -91°; C4-O5-C6-O7 63°; O5-C6-O7-C8 78°; C6-O7-C8-O9 74° | 9.24
5: O1-N2-C4-O5 -17°; N2-C4-O5-C6 -90°; C4-O5-C6-O7 62°; O5-C6-O7-C8 78°; C6-O7-C8-O9 77° | 9.29

O=[N+]([O-])c1ccc(COCOCCF)cc1

1: O1-N2-C4-C5 -180°; C6-C7-C8-O9 48°; C7-C8-O9-C10 66°; C8-O9-C10-O11 59°; O9-C10-O11-C12 66° | 0.00
2: O1-N2-C4-C5 179°; C6-C7-C8-O9 -104°; C7-C8-O9-C10 171°; C8-O9-C10-O11 -65°; O9-C10-O11-C12 -65° | 0.71
3: O1-N2-C4-C5 -179°; C6-C7-C8-O9 129°; C7-C8-O9-C10 -70°; C8-O9-C10-O11 -66°; O9-C10-O11-C12 -66° | 2.87
4: O1-N2-C4-C5 1°; C6-C7-C8-O9 24°; C7-C8-O9-C10 -172°; C8-O9-C10-O11 -65°; O9-C10-O11-C12 -66° | 3.24
5: O1-N2-C4-C5 2°; C6-C7-C8-O9 -130°; C7-C8-O9-C10 88°; C8-O9-C10-O11 -64°; O9-C10-O11-C12 -71° | 3.28